**Proton affinities (calculated, gas phase, 298.15 K, machine-learned potential, ±0.5 kcal/mol)**

**FCCOCF**

ion formed: atom | proton affinity (kcal/mol)
FCC[OH+]CF: O | 180.2

**BrC1CCNCO1**

BrC1CC[NH2+]CO1: N | 214.2

**C=Cc1cc(O)on1**

C=Cc1cc(O)o[nH+]1: N | 210.2
C=Cc1cc([OH2+])on1: O | 157.1

**CC(C)(C)C(Br)CO**

CC(C)(C)C(Br)C[OH2+]: O | 189.9

**OCC=CCC(F)(F)F**

[OH2+]CC=CCC(F)(F)F: O | 188.5

**CC1CCOCSC1**

CC1CCOC[SH+]C1: S | 203.9
CC1CC[OH+]CSC1: O | 197.4

**C#CCC=NCBr**

C#CCC=[NH+]CBr: N | 217.2

**C#CCOCC(=O)O**

C#CCOCC(O)=[OH+]: O | 196.2
C#CC[OH+]CC(=O)O: O | 192.8
C#CCOCC(=O)[OH2+]: O | 177.0